Reaction enthalpies from bond strengths (calculated, gas phase, 298.15 K, bond dissociation enthalpies in kJ/mol, ±2 kJ/mol)

OCC(Br)CCC1CO1 + methane (C) -> methanol (CO) + CC(Br)CCC1CO1: ΔH 27.6 kJ/mol
  broken: O-C in OCC(Br)CCC1CO1 392.3, C-H in methane (C) 438.0
  formed: O-C in methanol (CO) 384.1, C-H in CC(Br)CCC1CO1 418.6